**Deprotonation enthalpies of CC(C)CC(=O)OCC(C)(C)C (calculated, gas phase, 298.15 K, from a machine-learned potential, ±0.5 kcal/mol)**

ion formed,atom,deprotonation enthalpy (kcal/mol)
CC(C)[CH-]C(=O)OCC(C)(C)C,C,369.8